**Conformers, calculated (isolated molecules, atoms numbered as in the SMILES, hydrogens last, from a machine-learned potential, ±0.1 kcal/mol)**

C=C[C@H](Cc1ccccc1)O/C=C\CC(C)=O:

conformer	shape	energy above the lowest (kcal/mol)
1	C1-C2-C3-C4 -119°; C2-C3-C4-C5 179°; C3-C4-C5-C6 -81°; C2-C3-O11-C12 -67°; C3-O11-C12-C13 -153°	0.00
2	C1-C2-C3-C4 -120°; C2-C3-C4-C5 -178°; C3-C4-C5-C6 -68°; C2-C3-O11-C12 -79°; C3-O11-C12-C13 -133°	0.94
3	C1-C2-C3-C4 -110°; C2-C3-C4-C5 -60°; C3-C4-C5-C6 -88°; C2-C3-O11-C12 -55°; C3-O11-C12-C13 138°	1.69
4	C1-C2-C3-C4 -6°; C2-C3-C4-C5 176°; C3-C4-C5-C6 -82°; C2-C3-O11-C12 62°; C3-O11-C12-C13 154°	1.97
5	C1-C2-C3-C4 124°; C2-C3-C4-C5 67°; C3-C4-C5-C6 77°; C2-C3-O11-C12 -161°; C3-O11-C12-C13 -150°	2.40

C=C[C@H](Cc1ccccc1)O/C=C\CCl:

conformer	shape	energy above the lowest (kcal/mol)
1	C1-C2-C3-C4 112°; C2-C3-C4-C5 62°; C3-C4-C5-C6 -98°; C2-C3-O11-C12 -75°; C3-O11-C12-C13 168°	0.00
2	C1-C2-C3-C4 -120°; C2-C3-C4-C5 174°; C3-C4-C5-C6 -96°; C2-C3-O11-C12 -78°; C3-O11-C12-C13 -174°	0.12
3	C1-C2-C3-C4 -118°; C2-C3-C4-C5 179°; C3-C4-C5-C6 96°; C2-C3-O11-C12 -71°; C3-O11-C12-C13 -168°	0.13
4	C1-C2-C3-C4 -115°; C2-C3-C4-C5 68°; C3-C4-C5-C6 -99°; C2-C3-O11-C12 -65°; C3-O11-C12-C13 -178°	0.52
5	C1-C2-C3-C4 -106°; C2-C3-C4-C5 71°; C3-C4-C5-C6 80°; C2-C3-O11-C12 -164°; C3-O11-C12-C13 -156°	1.16

C=C[C@H](Cc1ccccc1)O/C=C/S:

conformer	shape	energy above the lowest (kcal/mol)
1	C1-C2-C3-C4 -101°; C2-C3-C4-C5 67°; C3-C4-C5-C6 -102°; C2-C3-O11-C12 -73°; C3-O11-C12-C13 -1°	0.00
2	C1-C2-C3-C4 111°; C2-C3-C4-C5 171°; C3-C4-C5-C6 -92°; C2-C3-O11-C12 -82°; C3-O11-C12-C13 8°	0.28
3	C1-C2-C3-C4 -99°; C2-C3-C4-C5 69°; C3-C4-C5-C6 -99°; C2-C3-O11-C12 -73°; C3-O11-C12-C13 1°	2.02
4	C1-C2-C3-C4 -107°; C2-C3-C4-C5 174°; C3-C4-C5-C6 -87°; C2-C3-O11-C12 -77°; C3-O11-C12-C13 3°	2.21
5	C1-C2-C3-C4 -103°; C2-C3-C4-C5 -55°; C3-C4-C5-C6 -81°; C2-C3-O11-C12 -73°; C3-O11-C12-C13 0°	2.48

C=C[C@H](Cc1ccccc1)O/C=C\S:

conformer	shape	energy above the lowest (kcal/mol)
1	C1-C2-C3-C4 -118°; C2-C3-C4-C5 -177°; C3-C4-C5-C6 -73°; C2-C3-O11-C12 -73°; C3-O11-C12-C13 -137°	0.00
2	C1-C2-C3-C4 124°; C2-C3-C4-C5 -63°; C3-C4-C5-C6 -85°; C2-C3-O11-C12 -163°; C3-O11-C12-C13 -158°	0.28
3	C1-C2-C3-C4 -110°; C2-C3-C4-C5 -58°; C3-C4-C5-C6 -83°; C2-C3-O11-C12 -166°; C3-O11-C12-C13 -158°	0.31
4	C1-C2-C3-C4 -113°; C2-C3-C4-C5 68°; C3-C4-C5-C6 -99°; C2-C3-O11-C12 -67°; C3-O11-C12-C13 -172°	0.59
5	C1-C2-C3-C4 122°; C2-C3-C4-C5 65°; C3-C4-C5-C6 -100°; C2-C3-O11-C12 -162°; C3-O11-C12-C13 -155°	1.01

C=C[C@H](Cl)O/C=C/C(C)(C)C:

conformer	shape	energy above the lowest (kcal/mol)
1	C1-C2-C3-Cl4 125°; C2-C3-O5-C6 -163°; C3-O5-C6-C7 -9°; C6-C7-C8-C9 -121°	0.00
2	C1-C2-C3-Cl4 -112°; C2-C3-O5-C6 -170°; C3-O5-C6-C7 -166°; C6-C7-C8-C9 -122°	0.45
3	C1-C2-C3-Cl4 125°; C2-C3-O5-C6 -169°; C3-O5-C6-C7 163°; C6-C7-C8-C9 0°	0.52
4	C1-C2-C3-Cl4 -112°; C2-C3-O5-C6 -170°; C3-O5-C6-C7 162°; C6-C7-C8-C9 -121°	0.56
5	C1-C2-C3-Cl4 -9°; C2-C3-O5-C6 -161°; C3-O5-C6-C7 -5°; C6-C7-C8-C9 -120°	0.96

C=C[C@H](Cl)O/C=C\CC(=O)O:

conformer	shape	energy above the lowest (kcal/mol)
1	C1-C2-C3-Cl4 -113°; C2-C3-O5-C6 -170°; C3-O5-C6-C7 -168°; C6-C7-C8-C9 156°; C7-C8-C9-O10 8°	0.00
2	C1-C2-C3-Cl4 -114°; C2-C3-O5-C6 -169°; C3-O5-C6-C7 168°; C6-C7-C8-C9 -147°; C7-C8-C9-O10 -8°	0.01
3	C1-C2-C3-Cl4 -114°; C2-C3-O5-C6 -169°; C3-O5-C6-C7 -179°; C6-C7-C8-C9 -142°; C7-C8-C9-O10 -8°	0.01
4	C1-C2-C3-Cl4 123°; C2-C3-O5-C6 -169°; C3-O5-C6-C7 171°; C6-C7-C8-C9 -150°; C7-C8-C9-O10 -5°	0.08
5	C1-C2-C3-Cl4 136°; C2-C3-O5-C6 63°; C3-O5-C6-C7 -171°; C6-C7-C8-C9 124°; C7-C8-C9-O10 -6°	0.87